## Reaction enthalpies from bond strengths, computed (isolated molecules, 298.15 K, bond dissociation enthalpies in kJ/mol, ±1.8 kJ/mol)

O=C1CC1Br + chloromethane (CCl) → methane (C) + O=C1CC1(Cl)Br: ΔH -0.2 kJ/mol
  broken: H-C in O=C1CC1Br 400.6, C-Cl in chloromethane (CCl) 349.7
  formed: H-C in methane (C) 438.0, C-Cl in O=C1CC1(Cl)Br 312.5